Enthalpies of isomers, computed (gas phase, 298.15 K)

C16H29N5O (±0.014 eV):

{"isomer": "O=C(N[C@H]1C[C@H]2NCCCN[C@H]3CCC[C@]23N1)N1CCCC1", "enthalpy_above_the_lowest_of_these_ev": 0.000}
{"isomer": "O=C(N[C@H]1C[C@H]2NCCCN[C@@H]3CCC[C@@]32N1)N1CCCC1", "enthalpy_above_the_lowest_of_these_ev": 0.090}
{"isomer": "O=C(N[C@H]1C[C@@H]2NCCCN[C@H]3CCC[C@]32N1)N1CCCC1", "enthalpy_above_the_lowest_of_these_ev": 0.144}
{"isomer": "O=C(N[C@H]1C[C@H]2NCCCN[C@@H]3CCC[C@]32N1)N1CCCC1", "enthalpy_above_the_lowest_of_these_ev": 0.208}

C8H17BrOSi (±0.02 eV):

{"isomer": "C[Si](C)(C)CC[C@H](Br)[C@H]1CO1", "enthalpy_above_the_lowest_of_these_ev": 0.000}
{"isomer": "C[Si](C)(C)[C@H](Br)CC[C@H]1CO1", "enthalpy_above_the_lowest_of_these_ev": 0.010}

C5H10ClNOS2 (±0.009 eV):

{"isomer": "ON[C@H]1C[C@@H](S)CS[C@H]1Cl", "enthalpy_above_the_lowest_of_these_ev": 0.000}
{"isomer": "ON[C@H]1C[C@H](S)CS[C@H]1Cl", "enthalpy_above_the_lowest_of_these_ev": 0.017}
{"isomer": "ON[C@H]1C[C@H](S)CS[C@@H]1Cl", "enthalpy_above_the_lowest_of_these_ev": 0.025}
{"isomer": "ON[C@H]1C[C@@H](S)CS[C@@H]1Cl", "enthalpy_above_the_lowest_of_these_ev": 0.033}

C5H5NO2 (±0.008 eV):

{"isomer": "N#C/C=C/OCC=O", "enthalpy_above_the_lowest_of_these_ev": 0.000}
{"isomer": "N#C/C=C\\OCC=O", "enthalpy_above_the_lowest_of_these_ev": 0.023}

C9H18O3S2 (±0.01 eV):

{"isomer": "C[C@H](O[C@H]1CCCCCS1)S(C)(=O)=O", "enthalpy_above_the_lowest_of_these_ev": 0.000}
{"isomer": "C[C@H](O[C@@H]1CCCCCS1)S(C)(=O)=O", "enthalpy_above_the_lowest_of_these_ev": 0.005}

C12H17ClF2N4O2 (±0.013 eV):

{"isomer": "N[C@H]1CCCC[C@](OCF)(C(=O)Cc2nc(Cl)c(F)[nH]2)N1", "enthalpy_above_the_lowest_of_these_ev": 0.000}
{"isomer": "N[C@H]1CCCC[C@@](OCF)(C(=O)Cc2nc(Cl)c(F)[nH]2)N1", "enthalpy_above_the_lowest_of_these_ev": 0.077}

C5H9NO (±0.007 eV):

{"isomer": "C=C[C@H]1N[C@H]1CO", "enthalpy_above_the_lowest_of_these_ev": 0.000}
{"isomer": "C=C[C@H]1N[C@@H]1CO", "enthalpy_above_the_lowest_of_these_ev": 0.005}

C5H7NO3 (±0.018 eV):

{"isomer": "N#CCOC(=O)CCO", "enthalpy_above_the_lowest_of_these_ev": 0.000}
{"isomer": "COCOC(=O)CC#N", "enthalpy_above_the_lowest_of_these_ev": 0.252}
{"isomer": "COCC(=O)OCC#N", "enthalpy_above_the_lowest_of_these_ev": 0.633}